Tautomeric equilibria (calculated, gas phase, 298.15 K, from a machine-learned potential, ±1.9 kJ/mol):

tautomer A	tautomer B	ΔH (A to B) (kJ/mol)	ΔG (A to B) (kJ/mol)
COCC=C(O)OC(C)=O	COCCC(=O)OC(C)=O	-64.6	-65.9
C=C(O)OC(O)=CCOC	COCCC(=O)OC(C)=O	-172.2	-172.8
C=C(O)OC(=O)CCOC	COCCC(=O)OC(C)=O	-75.9	-78.6